# Bond lengths and angles (computed, gas phase, atoms numbered as in the SMILES, hydrogens last)

## c1nc2c(c3c[nH]cc13)CCCO2

bond: length (Å)
C1:N2: 1.305
N2:C3: 1.365
C3:C4: 1.373
C4:C5: 1.421
C5:C6: 1.386
C6:N7: 1.372
N7:C8: 1.358
C8:C9: 1.390
C4-C10: 1.502
C10-C11: 1.523
C11-C12: 1.514
C12-O13: 1.423
C9:C1: 1.417
O13-C3: 1.361
C9:C5: 1.431

angle: value (degrees)
N2-C1-C9: 122.2
C1-N2-C3: 118.7
N2-C3-C4: 125.8
N2-C3-O13: 111.4
C4-C3-O13: 122.8
C3-C4-C5: 115.7
C3-C4-C10: 122.4
C5-C4-C10: 121.9
C4-C5-C6: 133.6
C4-C5-C9: 119.3
C6-C5-C9: 107.2
C5-C6-N7: 106.7
C6-N7-C8: 111.9
N7-C8-C9: 106.6

## c1nc2c(c3n[nH]nc13)CCC2

bond: length (Å)
C1:N2: 1.313
N2:C3: 1.366
C3:C4: 1.374
C4:C5: 1.406
C5:N6: 1.349
N6:N7: 1.324
N7:N8: 1.315
N8:C9: 1.351
C4-C10: 1.498
C10-C11: 1.544
C11-C12: 1.539
C9:C1: 1.415
C12-C3: 1.504
C9:C5: 1.412

angle: value (degrees)
N2-C1-C9: 120.6
C1-N2-C3: 118.0
N2-C3-C4: 126.6
N2-C3-C12: 122.7
C4-C3-C12: 110.6
C3-C4-C5: 115.7
C3-C4-C10: 111.7
C5-C4-C10: 132.5
C4-C5-N6: 132.9
C4-C5-C9: 118.4
N6-C5-C9: 108.7
C5-N6-N7: 101.7
N6-N7-N8: 119.2
N7-N8-C9: 101.8

## c1nc2c(c3nn[nH]c13)CCCCS2

bond: length (Å)
C1:N2: 1.319
N2:C3: 1.357
C3:C4: 1.393
C4:C5: 1.402
C5:N6: 1.379
N6:N7: 1.291
N7:N8: 1.350
N8:C9: 1.359
C4-C10: 1.498
C10-C11: 1.533
C11-C12: 1.522
C12-C13: 1.521
C13-S14: 1.815
C9:C1: 1.398
S14-C3: 1.769
C9:C5: 1.392

angle: value (degrees)
N2-C1-C9: 119.4
C1-N2-C3: 120.3
N2-C3-C4: 124.8
N2-C3-S14: 114.2
C4-C3-S14: 121.0
C3-C4-C5: 114.2
C3-C4-C10: 124.9
C5-C4-C10: 120.9
C4-C5-N6: 130.4
C4-C5-C9: 120.9
N6-C5-C9: 108.6
C5-N6-N7: 108.1
N6-N7-N8: 109.1
N7-N8-C9: 110.5

## c1nc2c(c3nnoc13)COCC2

bond: length (Å)
C1:N2: 1.324
N2:C3: 1.354
C3:C4: 1.389
C4:C5: 1.393
C5:N6: 1.391
N6:N7: 1.245
N7:O8: 1.457
O8:C9: 1.338
C4-C10: 1.504
C10-O11: 1.407
O11-C12: 1.419
C12-C13: 1.518
C9:C1: 1.395
C13-C3: 1.502
C9:C5: 1.379

angle: value (degrees)
N2-C1-C9: 119.0
C1-N2-C3: 120.6
N2-C3-C4: 124.0
N2-C3-C13: 116.8
C4-C3-C13: 119.2
C3-C4-C5: 114.7
C3-C4-C10: 121.8
C5-C4-C10: 123.5
C4-C5-N6: 132.1
C4-C5-C9: 121.3
N6-C5-C9: 106.6
C5-N6-N7: 109.9
N6-N7-O8: 109.7
N7-O8-C9: 104.7

## c1nc2c(cc1C[C@H]1CCCN1)CCC2

bond: length (Å)
C1:N2: 1.339
N2:C3: 1.329
C3:C4: 1.396
C4:C5: 1.384
C5:C6: 1.397
C6-C7: 1.503
C7-C8: 1.523
C8-C9: 1.533
C9-C10: 1.545
C10-C11: 1.531
C11-N12: 1.460
C4-C13: 1.504
C13-C14: 1.543
C14-C15: 1.538
C6:C1: 1.395
N12-C8: 1.461
C15-C3: 1.505

angle: value (degrees)
N2-C1-C6: 124.9
C1-N2-C3: 115.8
N2-C3-C4: 124.5
N2-C3-C15: 124.8
C4-C3-C15: 110.7
C3-C4-C5: 118.8
C3-C4-C13: 110.2
C5-C4-C13: 131.0
C4-C5-C6: 118.2
C5-C6-C7: 121.5
C5-C6-C1: 117.8
C7-C6-C1: 120.6
C6-C7-C8: 112.3
C7-C8-C9: 114.2

## c1nc2c(cc1NC[C@H]1SCN[C@H]3CCC[C@H]13)CCSC2

bond: length (Å)
C1:N2: 1.328
N2:C3: 1.337
C3:C4: 1.394
C4:C5: 1.390
C5:C6: 1.395
C6-N7: 1.390
N7-C8: 1.449
C8-C9: 1.522
C9-S10: 1.828
S10-C11: 1.837
C11-N12: 1.438
N12-C13: 1.450
C13-C14: 1.520
C14-C15: 1.544
C15-C16: 1.551
C16-C17: 1.528
C4-C18: 1.499
C18-C19: 1.529
C19-S20: 1.824
S20-C21: 1.824
C6:C1: 1.402
C17-C9: 1.518
C21-C3: 1.494
C17-C13: 1.531

angle: value (degrees)
N2-C1-C6: 124.2
C1-N2-C3: 117.9
N2-C3-C4: 122.8
N2-C3-C21: 118.7
C4-C3-C21: 118.5
C3-C4-C5: 118.9
C3-C4-C18: 117.8
C5-C4-C18: 123.3
C4-C5-C6: 119.1
C5-C6-N7: 123.2
C5-C6-C1: 117.2
N7-C6-C1: 119.6
C6-N7-C8: 119.0
N7-C8-C9: 111.0